## Computed bond dissociation enthalpies (gas phase, 298.15 K, from a machine-learned potential, ±0.5 kcal/mol)

### FCC1C2CC12

{"bond": "C-F", "radicals_formed": "[F] + [CH2]C1C2CC12", "bond_dissociation_enthalpy_kcal_per_mol": 109.0}
{"bond": "C-C", "radicals_formed": "[CH2]F + [CH]1C2CC12", "bond_dissociation_enthalpy_kcal_per_mol": 92.1}
{"bond": "C-H", "radicals_formed": "F[CH]C1C2CC12 + [H]", "bond_dissociation_enthalpy_kcal_per_mol": 97.4}
{"bond": "C-H", "radicals_formed": "FC[C]1C2CC12 + [H]", "bond_dissociation_enthalpy_kcal_per_mol": 98.6}
{"bond": "C-H", "radicals_formed": "FCC1[C]2CC21 + [H]", "bond_dissociation_enthalpy_kcal_per_mol": 113.0}
{"bond": "C-H", "radicals_formed": "FCC1C2[CH]C21 + [H]", "bond_dissociation_enthalpy_kcal_per_mol": 101.3}

### O=Cc1ccc2cc(-c3ccccc3)oc2c1

{"bond": "C-C", "radicals_formed": "[CH]=O + [c]1ccc2cc(-c3ccccc3)oc2c1", "bond_dissociation_enthalpy_kcal_per_mol": 100.3}
{"bond": "C-C", "radicals_formed": "O=Cc1ccc2c[c]oc2c1 + [c]1ccccc1", "bond_dissociation_enthalpy_kcal_per_mol": 128.3}
{"bond": "C-H", "radicals_formed": "O=[C]c1ccc2cc(-c3ccccc3)oc2c1 + [H]", "bond_dissociation_enthalpy_kcal_per_mol": 90.9}
{"bond": "C-H", "radicals_formed": "O=Cc1[c]cc2cc(-c3ccccc3)oc2c1 + [H]", "bond_dissociation_enthalpy_kcal_per_mol": 113.9}
{"bond": "C-H", "radicals_formed": "O=Cc1c[c]c2cc(-c3ccccc3)oc2c1 + [H]", "bond_dissociation_enthalpy_kcal_per_mol": 113.7}
{"bond": "C-H", "radicals_formed": "O=Cc1ccc2[c]c(-c3ccccc3)oc2c1 + [H]", "bond_dissociation_enthalpy_kcal_per_mol": 120.1}
{"bond": "C-H", "radicals_formed": "O=Cc1ccc2cc(-c3[c]cccc3)oc2c1 + [H]", "bond_dissociation_enthalpy_kcal_per_mol": 112.9}
{"bond": "C-H", "radicals_formed": "O=Cc1ccc2cc(-c3c[c]ccc3)oc2c1 + [H]", "bond_dissociation_enthalpy_kcal_per_mol": 112.9}
{"bond": "C-H", "radicals_formed": "O=Cc1ccc2cc(-c3cc[c]cc3)oc2c1 + [H]", "bond_dissociation_enthalpy_kcal_per_mol": 113.1}
{"bond": "C-H", "radicals_formed": "O=Cc1[c]c2oc(-c3ccccc3)cc2cc1 + [H]", "bond_dissociation_enthalpy_kcal_per_mol": 115.8}

### CC(C)c1cccc(CCC(C)(C)C)c1

{"bond": "C-C", "radicals_formed": "[CH3] + C[CH]c1cccc(CCC(C)(C)C)c1", "bond_dissociation_enthalpy_kcal_per_mol": 76.5}
{"bond": "C-C", "radicals_formed": "C[CH]C + CC(C)(C)CCc1c[c]ccc1", "bond_dissociation_enthalpy_kcal_per_mol": 100.5}
{"bond": "C-C", "radicals_formed": "CC(C)c1c[c]ccc1 + [CH2]CC(C)(C)C", "bond_dissociation_enthalpy_kcal_per_mol": 102.1}
{"bond": "C-C", "radicals_formed": "[CH2]c1cccc(C(C)C)c1 + [CH2]C(C)(C)C", "bond_dissociation_enthalpy_kcal_per_mol": 77.1}
{"bond": "C-C", "radicals_formed": "[CH2]Cc1cccc(C(C)C)c1 + C[C](C)C", "bond_dissociation_enthalpy_kcal_per_mol": 86.6}
{"bond": "C-C", "radicals_formed": "C[C](C)CCc1cccc(C(C)C)c1 + [CH3]", "bond_dissociation_enthalpy_kcal_per_mol": 85.9}
{"bond": "C-H", "radicals_formed": "[CH2]C(C)c1cccc(CCC(C)(C)C)c1 + [H]", "bond_dissociation_enthalpy_kcal_per_mol": 101.5}
{"bond": "C-H", "radicals_formed": "C[C](C)c1cccc(CCC(C)(C)C)c1 + [H]", "bond_dissociation_enthalpy_kcal_per_mol": 88.0}
{"bond": "C-H", "radicals_formed": "CC(C)c1[c]ccc(CCC(C)(C)C)c1 + [H]", "bond_dissociation_enthalpy_kcal_per_mol": 112.2}
{"bond": "C-H", "radicals_formed": "CC(C)c1c[c]cc(CCC(C)(C)C)c1 + [H]", "bond_dissociation_enthalpy_kcal_per_mol": 112.3}
{"bond": "C-H", "radicals_formed": "CC(C)c1cc[c]c(CCC(C)(C)C)c1 + [H]", "bond_dissociation_enthalpy_kcal_per_mol": 112.7}
{"bond": "C-H", "radicals_formed": "CC(C)c1cccc([CH]CC(C)(C)C)c1 + [H]", "bond_dissociation_enthalpy_kcal_per_mol": 87.5}
{"bond": "C-H", "radicals_formed": "CC(C)c1cccc(C[CH]C(C)(C)C)c1 + [H]", "bond_dissociation_enthalpy_kcal_per_mol": 99.4}
{"bond": "C-H", "radicals_formed": "[CH2]C(C)(C)CCc1cccc(C(C)C)c1 + [H]", "bond_dissociation_enthalpy_kcal_per_mol": 102.0}
{"bond": "C-H", "radicals_formed": "CC(C)c1[c]c(CCC(C)(C)C)ccc1 + [H]", "bond_dissociation_enthalpy_kcal_per_mol": 111.8}

### Cc1cccc(NC(=O)CN(C)C)c1

{"bond": "C-C", "radicals_formed": "[CH3] + CN(C)CC(=O)Nc1c[c]ccc1", "bond_dissociation_enthalpy_kcal_per_mol": 103.2}
{"bond": "C-N", "radicals_formed": "Cc1c[c]ccc1 + CN(C)CC([NH])=O", "bond_dissociation_enthalpy_kcal_per_mol": 114.7}
{"bond": "C-N", "radicals_formed": "Cc1cccc([NH])c1 + CN(C)C[C]=O", "bond_dissociation_enthalpy_kcal_per_mol": 85.5}
{"bond": "C-C", "radicals_formed": "Cc1cccc(N[C]=O)c1 + [CH2]N(C)C", "bond_dissociation_enthalpy_kcal_per_mol": 81.9}
{"bond": "C-N", "radicals_formed": "[CH2]C(=O)Nc1cccc(C)c1 + C[N]C", "bond_dissociation_enthalpy_kcal_per_mol": 78.5}
{"bond": "C-N", "radicals_formed": "C[N]CC(=O)Nc1cccc(C)c1 + [CH3]", "bond_dissociation_enthalpy_kcal_per_mol": 78.3}
{"bond": "C-H", "radicals_formed": "[CH2]c1cccc(NC(=O)CN(C)C)c1 + [H]", "bond_dissociation_enthalpy_kcal_per_mol": 89.7}
{"bond": "C-H", "radicals_formed": "Cc1[c]ccc(NC(=O)CN(C)C)c1 + [H]", "bond_dissociation_enthalpy_kcal_per_mol": 113.3}
{"bond": "C-H", "radicals_formed": "Cc1c[c]cc(NC(=O)CN(C)C)c1 + [H]", "bond_dissociation_enthalpy_kcal_per_mol": 112.5}
{"bond": "C-H", "radicals_formed": "Cc1cc[c]c(NC(=O)CN(C)C)c1 + [H]", "bond_dissociation_enthalpy_kcal_per_mol": 113.5}
{"bond": "N-H", "radicals_formed": "Cc1cccc([N]C(=O)CN(C)C)c1 + [H]", "bond_dissociation_enthalpy_kcal_per_mol": 101.0}
{"bond": "C-H", "radicals_formed": "Cc1cccc(NC(=O)[CH]N(C)C)c1 + [H]", "bond_dissociation_enthalpy_kcal_per_mol": 89.9}
{"bond": "C-H", "radicals_formed": "[CH2]N(C)CC(=O)Nc1cccc(C)c1 + [H]", "bond_dissociation_enthalpy_kcal_per_mol": 93.9}
{"bond": "C-H", "radicals_formed": "Cc1[c]c(NC(=O)CN(C)C)ccc1 + [H]", "bond_dissociation_enthalpy_kcal_per_mol": 113.2}

### C=C(C)C(O)C(O)CBr

{"bond": "C-C", "radicals_formed": "C=[C]C(O)C(O)CBr + [CH3]", "bond_dissociation_enthalpy_kcal_per_mol": 101.2}
{"bond": "C-C", "radicals_formed": "C=[C]C + O[CH]C(O)CBr", "bond_dissociation_enthalpy_kcal_per_mol": 94.7}
{"bond": "C-O", "radicals_formed": "C=C(C)[CH]C(O)CBr + [OH]", "bond_dissociation_enthalpy_kcal_per_mol": 84.4}
{"bond": "C-C", "radicals_formed": "C=C(C)[CH]O + O[CH]CBr", "bond_dissociation_enthalpy_kcal_per_mol": 68.1}
{"bond": "C-O", "radicals_formed": "C=C(C)C(O)[CH]CBr + [OH]", "bond_dissociation_enthalpy_kcal_per_mol": 95.3}
{"bond": "C-C", "radicals_formed": "C=C(C)C(O)[CH]O + [CH2]Br", "bond_dissociation_enthalpy_kcal_per_mol": 88.1}
{"bond": "C-Br", "radicals_formed": "[CH2]C(O)C(O)C(=C)C + [Br]", "bond_dissociation_enthalpy_kcal_per_mol": 72.6}
{"bond": "C-H", "radicals_formed": "[CH]=C(C)C(O)C(O)CBr + [H]", "bond_dissociation_enthalpy_kcal_per_mol": 112.5}
{"bond": "C-H", "radicals_formed": "[CH2]C(=C)C(O)C(O)CBr + [H]", "bond_dissociation_enthalpy_kcal_per_mol": 88.4}
{"bond": "C-H", "radicals_formed": "C=C(C)[C](O)C(O)CBr + [H]", "bond_dissociation_enthalpy_kcal_per_mol": 81.1}
{"bond": "O-H", "radicals_formed": "C=C(C)C([O])C(O)CBr + [H]", "bond_dissociation_enthalpy_kcal_per_mol": 109.2}
{"bond": "C-H", "radicals_formed": "C=C(C)C(O)[C](O)CBr + [H]", "bond_dissociation_enthalpy_kcal_per_mol": 91.3}
{"bond": "O-H", "radicals_formed": "C=C(C)C(O)C([O])CBr + [H]", "bond_dissociation_enthalpy_kcal_per_mol": 107.4}
{"bond": "C-H", "radicals_formed": "C=C(C)C(O)C(O)[CH]Br + [H]", "bond_dissociation_enthalpy_kcal_per_mol": 101.0}

### C=NC(=O)CC1CC1

{"bond": "C-N", "radicals_formed": "C=[N] + O=[C]CC1CC1", "bond_dissociation_enthalpy_kcal_per_mol": 73.8}
{"bond": "C-C", "radicals_formed": "C=N[C]=O + [CH2]C1CC1", "bond_dissociation_enthalpy_kcal_per_mol": 67.4}
{"bond": "C-C", "radicals_formed": "[CH2]C(=O)N=C + [CH]1CC1", "bond_dissociation_enthalpy_kcal_per_mol": 93.3}
{"bond": "C-H", "radicals_formed": "[CH]=NC(=O)CC1CC1 + [H]", "bond_dissociation_enthalpy_kcal_per_mol": 98.0}
{"bond": "C-H", "radicals_formed": "C=NC(=O)[CH]C1CC1 + [H]", "bond_dissociation_enthalpy_kcal_per_mol": 88.1}
{"bond": "C-H", "radicals_formed": "C=NC(=O)C[C]1CC1 + [H]", "bond_dissociation_enthalpy_kcal_per_mol": 107.2}
{"bond": "C-H", "radicals_formed": "C=NC(=O)CC1[CH]C1 + [H]", "bond_dissociation_enthalpy_kcal_per_mol": 108.8}

### FCCOc1ccn[nH]1

{"bond": "C-F", "radicals_formed": "[F] + [CH2]COc1ccn[nH]1", "bond_dissociation_enthalpy_kcal_per_mol": 112.0}
{"bond": "C-C", "radicals_formed": "[CH2]F + [CH2]Oc1ccn[nH]1", "bond_dissociation_enthalpy_kcal_per_mol": 90.1}
{"bond": "C-O", "radicals_formed": "[CH2]CF + [O]c1ccn[nH]1", "bond_dissociation_enthalpy_kcal_per_mol": 56.2}
{"bond": "C-O", "radicals_formed": "[O]CCF + [c]1ccn[nH]1", "bond_dissociation_enthalpy_kcal_per_mol": 107.3}
{"bond": "C-H", "radicals_formed": "F[CH]COc1ccn[nH]1 + [H]", "bond_dissociation_enthalpy_kcal_per_mol": 100.2}
{"bond": "C-H", "radicals_formed": "FC[CH]Oc1ccn[nH]1 + [H]", "bond_dissociation_enthalpy_kcal_per_mol": 96.7}
{"bond": "C-H", "radicals_formed": "FCCOc1[c]cn[nH]1 + [H]", "bond_dissociation_enthalpy_kcal_per_mol": 120.8}
{"bond": "C-H", "radicals_formed": "FCCOc1c[c]n[nH]1 + [H]", "bond_dissociation_enthalpy_kcal_per_mol": 116.6}
{"bond": "N-H", "radicals_formed": "FCCOC1=CC=N[N]1 + [H]", "bond_dissociation_enthalpy_kcal_per_mol": 95.5}

### C#CCC=NCc1cccs1

{"bond": "C-C", "radicals_formed": "[C]#C + [CH2]C=NCc1cccs1", "bond_dissociation_enthalpy_kcal_per_mol": 113.2}
{"bond": "C-C", "radicals_formed": "C#C[CH2] + [CH]=NCc1cccs1", "bond_dissociation_enthalpy_kcal_per_mol": 78.7}
{"bond": "C-N", "radicals_formed": "C#CCC=[N] + [CH2]c1cccs1", "bond_dissociation_enthalpy_kcal_per_mol": 60.4}
{"bond": "C-C", "radicals_formed": "C#CCC=N[CH2] + [c]1cccs1", "bond_dissociation_enthalpy_kcal_per_mol": 95.7}
{"bond": "C-H", "radicals_formed": "[C]#CCC=NCc1cccs1 + [H]", "bond_dissociation_enthalpy_kcal_per_mol": 133.4}
{"bond": "C-H", "radicals_formed": "C#C[CH]C=NCc1cccs1 + [H]", "bond_dissociation_enthalpy_kcal_per_mol": 80.9}
{"bond": "C-H", "radicals_formed": "C#CC[C]=NCc1cccs1 + [H]", "bond_dissociation_enthalpy_kcal_per_mol": 98.9}
{"bond": "C-H", "radicals_formed": "C#CCC=N[CH]c1cccs1 + [H]", "bond_dissociation_enthalpy_kcal_per_mol": 76.5}
{"bond": "C-H", "radicals_formed": "C#CCC=NCc1[c]ccs1 + [H]", "bond_dissociation_enthalpy_kcal_per_mol": 115.4}
{"bond": "C-H", "radicals_formed": "C#CCC=NCc1c[c]cs1 + [H]", "bond_dissociation_enthalpy_kcal_per_mol": 115.3}
{"bond": "C-H", "radicals_formed": "C#CCC=NCc1cc[c]s1 + [H]", "bond_dissociation_enthalpy_kcal_per_mol": 117.5}